**Computed reaction energies (gas phase, 298.15 K, from a machine-learned potential, ±0.03 eV)**

reaction: type | reaction enthalpy (eV)
- CN(C)CSCC1CC1 + hydrogen peroxide (OO) -> CN(C)CS(=O)CC1CC1 + water (O): oxidation of the sulfur atom with hydrogen peroxide | -2.160
- CN(C)CSCC1CC1 + methane (C) -> methylcyclopropane (CC1CC1) + CSCN(C)C: exchange of groups with methane | 0.200
- CN(C)CSCC1CC1 + hydrogen ([H][H]) -> CC(C)CSCN(C)C: opening of the three-membered ring with hydrogen | -1.605
- CN(C)CSCC1CC1 + chlorine (ClCl) -> CN(C)CSC(Cl)C1CC1 + hydrogen chloride (Cl): chlorination of a saturated carbon | -1.310